Proton affinities (computed, gas phase, 298.15 K, ±0.5 kcal/mol)

**c1cncnc1 (pyrimidine)**

ion formed	atom	proton affinity (kcal/mol)
c1cnc[nH+]c1	N	211.9

**C#CCc1cnc[nH]1**

ion formed	atom	proton affinity (kcal/mol)
C#CCc1c[nH+]c[nH]1	N	229.5

**C#Cc1cnc[nH]1**

ion formed	atom	proton affinity (kcal/mol)
C#Cc1c[nH+]c[nH]1	N	223.3

**C=CCc1cnc[nH]1**

ion formed	atom	proton affinity (kcal/mol)
C=CCc1c[nH+]c[nH]1	N	231.1

**CC#Cc1cnc[nH]1**

ion formed	atom	proton affinity (kcal/mol)
CC#Cc1c[nH+]c[nH]1	N	227.9

**CC(C)c1cnc[nH]1**

ion formed	atom	proton affinity (kcal/mol)
CC(C)c1c[nH+]c[nH]1	N	231.8